Vibrations of C1CC([C@@H]2CO2)C1, C6H10O (calculated, gas phase, harmonic):

Frequencies (harmonic, cm-1): 105, 135, 206, 266, 440, 566, 615, 745, 788, 827, 896, 913, 940, 954, 968, 994, 1052, 1092, 1126, 1154, 1167, 1179, 1209, 1255, 1258, 1265, 1278, 1281, 1296, 1383, 1442, 1482, 1491, 1518, 1533, 3054, 3064, 3066, 3070, 3109, 3117, 3123, 3126, 3137, 3203
Zero-point energy: 94.2 kcal/mol
Entropy at 298.15 K (vibrations below 60 cm^-1 counted as 60): 337.1 J/(mol K)
Rotational constants (GHz): 6.208, 1.873, 1.733